Bonds broken and formed, calculated (gas phase, 298.15 K, bond dissociation enthalpies in kJ/mol, machine-learned potential, ±2 kJ/mol)

CC(=O)ON=CC(F)F + Cl → CC(=O)ON=CC(F)(F)Cl + [H][H]; broken C-H in CC(=O)ON=CC(F)F 383.2, Cl-H in Cl 431.1; formed C-Cl in CC(=O)ON=CC(F)(F)Cl 304.3, H-H in [H][H] 435.4; ΔH 814.3 - 739.7 = 74.6 kJ/mol

N#CCCCCCC#N + OO → N#CCCCO + N#CCCO; broken C-C in N#CCCCCCC#N 380.3, O-O in OO 209.5; formed C-O in N#CCCCO 398.8, C-O in N#CCCO 400.0; ΔH 589.8 - 798.8 = -209.0 kJ/mol

CCc1cscn1 + ClCl → CCCl + Clc1cscn1; broken C-C in CCc1cscn1 443.2, Cl-Cl in ClCl 242.0; formed C-Cl in CCCl 354.2, C-Cl in Clc1cscn1 405.0; ΔH 685.2 - 759.2 = -74.0 kJ/mol